**Conformers of OC[C@H]1C[C@@H](S)CO1 (computed, gas phase, atoms numbered as in the SMILES, hydrogens last, machine-learned potential, ±0.1 kcal/mol)**

| conformer | shape | ΔE (kcal/mol) |
| --- | --- | --- |
| 1 | H9-O1-C2-C3 -58°; O1-C2-C3-C4 -61°; C4-C5-S6-H16 56° | 0.00 |
| 2 | H9-O1-C2-C3 -58°; O1-C2-C3-C4 -62°; C4-C5-S6-H16 34° | 0.00 |
| 3 | H9-O1-C2-C3 50°; O1-C2-C3-C4 -177°; C4-C5-S6-H16 56° | 0.35 |
| 4 | H9-O1-C2-C3 51°; O1-C2-C3-C4 -175°; C4-C5-S6-H16 65° | 0.62 |
| 5 | H9-O1-C2-C3 -56°; O1-C2-C3-C4 -59°; C4-C5-S6-H16 -71° | 0.80 |